Calculated positions (nm), relaxed molecules. Atoms in the order of the SMILES, hydrogens last

## CC(=O)C1=C[C@@H]1c1ccc(C(F)(F)F)cc1

Bonds of each atom but hydrogen, with their lengths:
C1: C2 0.1500, H17 0.1091, H18 0.1086, H19 0.1091
C2: C1 0.1500, O3 0.1212, C4 0.1477
O3: C2 0.1212
C4: C2 0.1477, C5 0.1296, C6 0.1510
C5: C4 0.1296, C6 0.1508, H20 0.1074
C6: C4 0.1510, C5 0.1508, C7 0.1488, H21 0.1087
C7: C6 0.1488, C8 0.1395, C16 0.1397
C8: C7 0.1395, C9 0.1389, H22 0.1082
C9: C8 0.1389, C10 0.1389, H23 0.1079
C10: C9 0.1389, C11 0.1499, C15 0.1391
C11: C10 0.1499, F12 0.1336, F13 0.1342, F14 0.1339
F12: C11 0.1336
F13: C11 0.1342
F14: C11 0.1339
C15: C10 0.1391, C16 0.1387, H24 0.1080
C16: C7 0.1397, C15 0.1387, H25 0.1082

{"atoms": ["C", "C", "O", "C", "C", "C", "C", "C", "C", "C", "C", "F", "F", "F", "C", "C", "H", "H", "H", "H", "H", "H", "H", "H", "H"],
 "positions": [[0.2404, 0.1124, 0.2165], [0.327, 0.0529, 0.1094], [0.4404, 0.0889, 0.0865], [0.2651, -0.0554, 0.0304], [0.2621, -0.1284, -0.0766], [0.1432, -0.1431, 0.015], [0.0112, -0.0847, -0.0213], [0.0013, 0.0315, -0.0979], [-0.1227, 0.0857, -0.1294], [-0.2385, 0.0234, -0.0846], [-0.3731, 0.0826, -0.1135], [-0.3693, 0.1698, -0.2146], [-0.4222, 0.1482, -0.0072], [-0.4629, -0.0115, -0.1451], [-0.2305, -0.0926, -0.0082], [-0.1063, -0.1459, 0.023], [0.2179, 0.0359, 0.291], [0.2912, 0.1962, 0.2633], [0.1452, 0.1441, 0.1737], [0.3029, -0.1558, -0.1721], [0.1364, -0.2326, 0.0763], [0.0912, 0.0802, -0.1334], [-0.1292, 0.1755, -0.1889], [-0.3207, -0.141, 0.0261], [-0.0999, -0.2362, 0.0822]]}

## O=C(/C=C(/O)S)Cc1cccs1

Bonds of each atom but hydrogen, with their lengths:
O1: C2 0.1235
C2: O1 0.1235, C3 0.1442, C7 0.1521
C3: C2 0.1442, C4 0.1358, H13 0.1080
C4: C3 0.1358, O5 0.1347, S6 0.1734
O5: C4 0.1347, H14 0.0962
S6: C4 0.1734, H15 0.1378
C7: C2 0.1521, C8 0.1497, H16 0.1092, H17 0.1087
C8: C7 0.1497, C9 0.1367, S12 0.1721
C9: C8 0.1367, C10 0.1423, H18 0.1081
C10: C9 0.1423, C11 0.1365, H19 0.1079
C11: C10 0.1365, S12 0.1713, H20 0.1076
S12: C8 0.1721, C11 0.1713

{"atoms": ["O", "C", "C", "C", "O", "S", "C", "C", "C", "C", "C", "S", "H", "H", "H", "H", "H", "H", "H", "H"],
 "positions": [[-0.2515, 0.078, -0.0282], [-0.1314, 0.0823, 0.0001], [-0.0753, 0.0525, 0.1295], [-0.1477, 0.0157, 0.2383], [-0.0813, -0.0081, 0.3531], [-0.3198, -0.0042, 0.2445], [-0.0322, 0.1216, -0.1083], [0.0671, 0.0131, -0.1362], [0.2013, 0.0128, -0.1101], [0.2648, -0.1093, -0.1463], [0.177, -0.1996, -0.1988], [0.0177, -0.1369, -0.2046], [0.0319, 0.0583, 0.1413], [-0.1434, -0.0341, 0.4218], [-0.3301, 0.0306, 0.1116], [0.0225, 0.2101, -0.0751], [-0.0895, 0.1477, -0.1969], [0.2528, 0.0975, -0.067], [0.3702, -0.1289, -0.1343], [0.1972, -0.299, -0.2347]]}